## Tautomers (computed, gas phase, 298.15 K, ±2 kJ/mol)

tautomer A,tautomer B,ΔH (A to B) (kJ/mol),ΔG (A to B) (kJ/mol)
CC(=O)C(C)CCCl,CC(O)=C(C)CCCl,46,47
CC(=O)C(C)CCCl,C=C(O)C(C)CCCl,48,50
COC(=O)CS(=O)(=O)NCC=O,COC(=O)CS(=O)(=O)NC=CO,29,24
COC(=O)CS(=O)(=O)NCC=O,COC(O)=CS(=O)(=O)NCC=O,70,69
COC(=O)CS(=O)(=O)NCC=O,COC(O)=CS(=O)(=O)NC=CO,92,93